Reaction energies (calculated, gas phase, 298.15 K, ±0.7 kcal/mol)

reaction: type | reaction enthalpy (kcal/mol) | ΔG (kcal/mol) | log10 K
O=[N+]([O-])c1cncc(-c2ccccc2)c1 + 3 [H][H] ⇌ Nc1cncc(-c2ccccc2)c1 + 2 O: reduction of the nitro group with hydrogen | -111.2 | -108.1 | 79.2
CCCC(C)c1ccccc1 + ClCl ⇌ CCCC(C)(Cl)c1ccccc1 + Cl: chlorination of a saturated carbon | -30.8 | -29.6 | 21.7
CSc1ccc(N)cc1 + ClCl ⇌ CSc1ccc(N)cc1Cl + Cl: chlorination of the aromatic ring | -28.9 | -28.1 | 20.6